# Reaction energies (calculated, isolated molecules, 298.15 K, from a machine-learned potential, ±3 kJ/mol)

reaction	type	reaction enthalpy (kJ/mol)	Gibbs energy of reaction (kJ/mol)	log10 K
NC1CCC(Cl)C(S)C1 ⇌ NC1CCC=C(S)C1 + Cl	loss of hydrogen chloride	60.9	13.2	-2.3
NC1CCC(Cl)C(S)C1 ⇌ NC1CC=CC(S)C1 + Cl	loss of hydrogen chloride	67.2	20.8	-3.6
NC1CCC(Cl)C(S)C1 + ClCl ⇌ NC1CCC(Cl)C(S)C1Cl + Cl	chlorination of a saturated carbon	-123.5	-119.9	21.0
NC1CCC(Cl)C(S)C1 + ClCl ⇌ NC1CCC(Cl)C(S)(Cl)C1 + Cl	chlorination of a saturated carbon	-117.5	-113.0	19.8
CC#CC=CC1CC1Br + O ⇌ CC#CC(O)CC1CC1Br	addition of water to the C=C bond	-26.7	20.2	-3.5
CC#CC=CC1CC1Br + C=CC=C ⇌ CC#CC1CC=CCC1C1CC1Br	Diels-Alder reaction with 1,3-butadiene	-160.5	-98.1	17.2
CC#CC=CC1CC1Br + Br ⇌ CC#CCC(Br)C1CC1Br	addition of hydrogen bromide to the C=C bond	-64.9	-19.8	3.5
CC#CC=CC1CC1Br + Cl ⇌ CC#CC(Cl)CC1CC1Br	addition of hydrogen chloride to the C=C bond	-42.5	3.1	-0.5
CC1NCCC1(Cl)CO + C ⇌ CC1NCCC1(C)Cl + CO	exchange of groups with methane	25.6	14.1	-2.5
CC1NCCC1(Cl)CO + ClCl ⇌ OCC1(Cl)CCNC1CCl + Cl	chlorination of a saturated carbon	-110.3	-111.4	19.5
CC1NCCC1(Cl)CO ⇌ CC1NCCC1(Cl)C=O + [H][H]	loss of hydrogen from the alcohol	84.6	44.4	-7.8
CC1NCCC1(Cl)CO + O ⇌ CC1NCCC1(O)CO + Cl	exchange of chlorine for hydroxyl	15.7	18.1	-3.2
N#CCCC(=O)c1cccs1 + CN ⇌ CN=C(CCC#N)c1cccs1 + O	imine formation with methylamine	3.8	9.6	-1.7
N#CCCC(=O)c1cccs1 + O ⇌ N#CCCC(O)(O)c1cccs1	hydration of the carbonyl group	-7.5	44.6	-7.8
N#CCCC(=O)c1cccs1 + ClCl ⇌ N#CCCC(=O)c1cc(Cl)cs1 + Cl	chlorination of the aromatic ring	-112.1	-110.4	19.3
N#CCCC(=O)c1cccs1 + ClCl ⇌ N#CCC(Cl)C(=O)c1cccs1 + Cl	chlorination of a saturated carbon	-104.9	-100.5	17.6